Bond dissociation enthalpies, calculated (isolated molecules, 298.15 K, some bonds left out, machine-learned potential, ±0.5 kcal/mol)

O=[N+]([O-])C1CCN(C2CC2)C1:

bond,radicals formed,bond dissociation enthalpy (kcal/mol)
C-N,O=[N+]([O-])C1CC[N]C1 + [CH]1CC1,89.2
C-H,O=[N+]([O-])[C]1CCN(C2CC2)C1 + [H],93.2
C-H,O=[N+]([O-])C1[CH]CN(C2CC2)C1 + [H],99.4
C-H,O=[N+]([O-])C1C[CH]N(C2CC2)C1 + [H],92.7
C-H,O=[N+]([O-])C1CCN([C]2CC2)C1 + [H],100.5
C-H,O=[N+]([O-])C1CCN(C2[CH]C2)C1 + [H],109.6
C-H,O=[N+]([O-])C1[CH]N(C2CC2)CC1 + [H],88.4
C-N,O=[N+][O-] + [CH]1CCN(C2CC2)C1,60.7

O=[N+]([O-])C1CCN(Cc2ccccc2)C1:

bond,radicals formed,bond dissociation enthalpy (kcal/mol)
C-N,O=[N+]([O-])C1CC[N]C1 + [CH2]c1ccccc1,67.2
C-C,[CH2]N1CCC([N+](=O)[O-])C1 + [c]1ccccc1,96.3
C-H,O=[N+]([O-])[C]1CCN(Cc2ccccc2)C1 + [H],93.3
C-H,O=[N+]([O-])C1[CH]CN(Cc2ccccc2)C1 + [H],99.5
C-H,O=[N+]([O-])C1C[CH]N(Cc2ccccc2)C1 + [H],92.9
C-H,O=[N+]([O-])C1CCN([CH]c2ccccc2)C1 + [H],85.1
C-H,O=[N+]([O-])C1CCN(Cc2[c]cccc2)C1 + [H],112.8
C-H,O=[N+]([O-])C1CCN(Cc2c[c]ccc2)C1 + [H],112.6
C-H,O=[N+]([O-])C1CCN(Cc2cc[c]cc2)C1 + [H],112.9
C-H,O=[N+]([O-])C1[CH]N(Cc2ccccc2)CC1 + [H],88.1
C-N,O=[N+][O-] + [CH]1CCN(Cc2ccccc2)C1,60.6

O=[N+]([O-])C1CCN(Cl)C1:

bond,radicals formed,bond dissociation enthalpy (kcal/mol)
Cl-N,O=[N+]([O-])C1CC[N]C1 + [Cl],55.1
C-H,O=[N+]([O-])[C]1CCN(Cl)C1 + [H],94.6
C-H,O=[N+]([O-])C1[CH]CN(Cl)C1 + [H],99.8
C-N,O=[N+][O-] + ClN1C[CH]CC1,59.7

O=[N+]([O-])C1CCN([N+](=O)[O-])C1:

bond,radicals formed,bond dissociation enthalpy (kcal/mol)
C-H,O=[N+]([O-])[C]1CCN([N+](=O)[O-])C1 + [H],95.1
C-H,O=[N+]([O-])C1[CH]CN([N+](=O)[O-])C1 + [H],100.1
C-H,O=[N+]([O-])C1C[CH]N([N+](=O)[O-])C1 + [H],93.9
C-H,O=[N+]([O-])C1[CH]N([N+](=O)[O-])CC1 + [H],91.5
C-N,O=[N+][O-] + O=[N+]([O-])N1C[CH]CC1,58.6
N-N,O=[N+]([O-])C1CC[N]C1 + O=[N+][O-],44.8

O=[N+]([O-])C1CCN(c2ccccc2)C1:

bond,radicals formed,bond dissociation enthalpy (kcal/mol)
C-N,O=[N+]([O-])C1CC[N]C1 + [c]1ccccc1,95.3
C-H,O=[N+]([O-])[C]1CCN(c2ccccc2)C1 + [H],93.8
C-H,O=[N+]([O-])C1[CH]CN(c2ccccc2)C1 + [H],98.7
C-H,O=[N+]([O-])C1C[CH]N(c2ccccc2)C1 + [H],90.3
C-H,O=[N+]([O-])C1CCN(c2[c]cccc2)C1 + [H],112.6
C-H,O=[N+]([O-])C1CCN(c2c[c]ccc2)C1 + [H],112.4
C-H,O=[N+]([O-])C1CCN(c2cc[c]cc2)C1 + [H],113.9
C-H,O=[N+]([O-])C1[CH]N(c2ccccc2)CC1 + [H],86.2
C-N,O=[N+][O-] + [CH]1CCN(c2ccccc2)C1,60.0

O=[N+]([O-])C1CCNC1:

bond,radicals formed,bond dissociation enthalpy (kcal/mol)
C-H,O=[N+]([O-])[C]1CCNC1 + [H],93.6
C-H,O=[N+]([O-])C1[CH]CNC1 + [H],99.0
C-H,O=[N+]([O-])C1C[CH]NC1 + [H],92.0
N-H,O=[N+]([O-])C1CC[N]C1 + [H],92.6
C-H,O=[N+]([O-])C1[CH]NCC1 + [H],88.0
C-N,O=[N+][O-] + [CH]1CCNC1,60.8